Tautomers (computed, gas phase, 298.15 K, ±0.5 kcal/mol):

| tautomer A | tautomer B | ΔH (A to B) (kcal/mol) | ΔG (A to B) (kcal/mol) |
| --- | --- | --- | --- |
| c1nc2c(s1)NCC2 | C1=NC2CCN=C2S1 | 3.2 | 3.3 |
| O=C(O)CC(=S)OCC(F)(F)F | OC(O)=CC(=S)OCC(F)(F)F | 5.4 | 6.5 |
| O=C(O)CC(=S)OCC(F)(F)F | O=C(O)C=C(S)OCC(F)(F)F | 7.1 | 7.7 |